Calculated tautomers (gas phase, 298.15 K, ±2 kJ/mol)

| tautomer A | tautomer B | ΔH (A to B) (kJ/mol) | ΔG (A to B) (kJ/mol) |
| --- | --- | --- | --- |
| CCCOC(O)C(=O)[N+](=O)[O-] | CCCOC(=O)C(O)[N+](=O)[O-] | -81 | -80 |
| CCCOC(=O)C(O)=[N+]([O-])O | CCCOC(=O)C(O)[N+](=O)[O-] | -30 | -32 |
| CCCOC(O)=C(O)[N+](=O)[O-] | CCCOC(=O)C(O)[N+](=O)[O-] | -63 | -67 |
| CC(C)=C1C=CN=C(CO)N1 | CC(C)c1ccnc(CO)n1 | -77 | -73 |
| CC(C)=C1C=CNC(CO)=N1 | CC(C)c1ccnc(CO)n1 | -79 | -75 |
| CN(C)C=C(O)N(C)CCO | CN(C)CC(=O)N(C)CCO | -93 | -90 |
| Cc1c(F)n[nH]c1B(O)OCCO | Cc1c(B(O)OCCO)n[nH]c1F | 18 | 19 |
| N=C1C=Cc2cccc(=C(O)O)c2=C1 | Nc1ccc2cccc(C(=O)O)c2c1 | -206 | -207 |
| N=C1C=CC2=CC=CC(C(=O)O)C2=C1 | Nc1ccc2cccc(C(=O)O)c2c1 | -170 | -167 |
| N#CCN=C(O)NC=[N+]([O-])O | N#CCNC(=O)NC[N+](=O)[O-] | -110 | -111 |
| N#CCNC(O)=NC[N+](=O)[O-] | N#CCNC(=O)NC[N+](=O)[O-] | -57 | -59 |
| N#CCN=C(O)NC[N+](=O)[O-] | N#CCNC(=O)NC[N+](=O)[O-] | -60 | -62 |
| N#CCNC(=O)NC=[N+]([O-])O | N#CCNC(=O)NC[N+](=O)[O-] | -46 | -43 |
| O=[N+]([O-])C=C=CC=[N+]([O-])O | O=[N+]([O-])C=C=CC[N+](=O)[O-] | -26 | -27 |
| [O-][N+](O)=C=C=CC=[N+]([O-])O | O=[N+]([O-])C=C=CC[N+](=O)[O-] | -133 | -131 |
| O=[N+]([O-])CC=C=C=[N+]([O-])O | O=[N+]([O-])C=C=CC[N+](=O)[O-] | -120 | -116 |
| O=[N+]([O-])c1ccc(C=C(O)OP(=O)(O)O)cc1 | O=C(Cc1ccc([N+](=O)[O-])cc1)OP(=O)(O)O | -69 | -66 |
| C=C(O)NCNC(=O)OCC(F)(F)F | CC(=O)NCNC(=O)OCC(F)(F)F | -108 | -110 |
| C=C(O)NCN=C(O)OCC(F)(F)F | CC(=O)NCNC(=O)OCC(F)(F)F | -190 | -195 |
| CC(O)=NCN=C(O)OCC(F)(F)F | CC(=O)NCNC(=O)OCC(F)(F)F | -133 | -136 |
| CC(O)=NCNC(=O)OCC(F)(F)F | CC(=O)NCNC(=O)OCC(F)(F)F | -67 | -64 |
| C=C(O)N1CCC(CN)CC1 | CC(=O)N1CCC(CN)CC1 | -102 | -104 |
| CC(O)=CC(=O)CN | CC(=O)CC(=O)CN | 15 | 10 |
| CC(O)=CC(O)=CN | CC(=O)CC(=O)CN | -54 | -61 |
| C=C(O)CC(O)=CN | CC(=O)CC(=O)CN | -74 | -80 |
| C=C(O)CC(O)C=N | CC(=O)CC(=O)CN | -68 | -77 |
| CC(C)=C1NC(S(C)(=O)=O)=CS1 | CC(C)c1nc(S(C)(=O)=O)cs1 | -83 | -79 |